Effects of one substituent (computed, isolated molecules, 298.15 K, ±2 kJ/mol):

Addition of methanol to the carbonyl group with CO:

trimethylsilyl: C[Si](C)(C)CC(=O)CCC(=O)O; COC(O)(CCC(=O)O)C[Si](C)(C)C; -10
carboxymethyl: O=C(O)CCC(=O)CCC(=O)O; COC(O)(CCC(=O)O)CCC(=O)O; -31
oxiranyl: O=C(O)CCC(=O)CC1CO1; COC(O)(CCC(=O)O)CC1CO1; -44
benzyl: O=C(O)CCC(=O)CCc1ccccc1; COC(O)(CCC(=O)O)CCc1ccccc1; -30
hydroxy: O=C(O)CCC(=O)CO; COC(O)(CO)CCC(=O)O; -33
H: CC(=O)CCC(=O)O; COC(C)(O)CCC(=O)O; -29
bromo: O=C(O)CCC(=O)CBr; COC(O)(CBr)CCC(=O)O; -49

Bond dissociation enthalpy:

substituent: molecule; product; bond dissociation enthalpy (kJ/mol)
vinyl: C=CC(C)(C)C; C=C[C](C)C + [CH3]; 306
acetyl: CC(=O)C(C)(C)C; C[C](C)C(C)=O + [CH3]; 325
acetamido: CC(=O)NC(C)(C)C; C[C](C)NC(C)=O + [CH3]; 355
methoxy: COC(C)(C)C; CO[C](C)C + [CH3]; 357
benzyl: CC(C)(C)Cc1ccccc1; [CH3] + C[C](C)Cc1ccccc1; 365
ethynyl: C#CC(C)(C)C (tert-butylacetylene); C#C[C](C)C + [CH3]; 321
aminomethyl: CC(C)(C)CN; [CH3] + C[C](C)CN; 367
cyano: CC(C)(C)C#N; [CH3] + C[C](C)C#N; 335

Hydrolysis of the C(=O)-O bond with O:

substituent: molecule; product; reaction enthalpy (kJ/mol)
ethyl: CCCOC(=O)CCO; CCCO + O=C(O)CCO; 21
H: COC(=O)CCO; CO + O=C(O)CCO; 21
tert-butyl: CC(C)(C)COC(=O)CCO; CC(C)(C)CO + O=C(O)CCO; 21
cyanomethyl: N#CCCOC(=O)CCO; N#CCCO + O=C(O)CCO; 12
fluoro: O=C(CCO)OCF; O=C(O)CCO + OCF; -2
methylthio: CSCOC(=O)CCO; CSCO + O=C(O)CCO; 6
benzyl: O=C(CCO)OCCc1ccccc1; O=C(O)CCO + OCCc1ccccc1; 16
vinyl: C=CCOC(=O)CCO; C=CCO + O=C(O)CCO; 16